## Effects of one substituent, calculated (gas phase)

### Length of the C-O bond

substituent: molecule, length of the C-O bond (Å)
- H: C[Si](C)(C)CO[SiH3], 1.438
- isopropenyl: C=C(C)[SiH2]OC[Si](C)(C)C, 1.439
- 4-methoxyphenyl: COc1ccc([SiH2]OC[Si](C)(C)C)cc1, 1.439
- propynyl: CC#C[SiH2]OC[Si](C)(C)C, 1.439
- phenoxy: C[Si](C)(C)CO[SiH2]Oc1ccccc1, 1.443
- bromo: C[Si](C)(C)CO[SiH2]Br, 1.443

### Length of the C:N bond

substituent: molecule, length of the C:N bond (Å)
- hydroxy: OCc1cc(O)on1, 1.307
- methylthio: CSc1cc(CO)no1, 1.308
- mercapto: OCc1cc(S)on1, 1.308
- aminomethyl: NCc1cc(CO)no1, 1.308
- trifluoromethyl: OCc1cc(C(F)(F)F)on1, 1.309
- vinyl: C=Cc1cc(CO)no1, 1.309
- bromo: OCc1cc(Br)on1, 1.310
- phenyl: OCc1cc(-c2ccccc2)on1, 1.310
- methylsulfonyl: CS(=O)(=O)c1cc(CO)no1, 1.310
- fluoro: OCc1cc(F)on1, 1.310
- methoxycarbonyl: COC(=O)c1cc(CO)no1, 1.312
- formyl: O=Cc1cc(CO)no1, 1.312

### Length of the C=N bond

substituent: molecule, length of the C=N bond (Å)
- bromo: N=C(Br)Cc1ccccc1, 1.253
- phenoxy: N=C(Cc1ccccc1)Oc1ccccc1, 1.262
- methoxy: COC(=N)Cc1ccccc1, 1.267
- H: N=CCc1ccccc1, 1.269
- allyl: C=CCC(=N)Cc1ccccc1, 1.273
- formyl: N=C(C=O)Cc1ccccc1, 1.273
- 4-fluorophenyl: N=C(Cc1ccccc1)c1ccc(F)cc1, 1.276
- amino: N=C(N)Cc1ccccc1, 1.277
- ethynyl: C#CC(=N)Cc1ccccc1, 1.279